Isomers of C9H15NO, computed (isolated molecules, 298.15 K, ±0.2 kcal/mol):

isomer	enthalpy above the lowest of these (kcal/mol)
C=C[C@H]1CCC(=O)[C@@H](CN)C1	0.0
C=C[C@H]1CCC(=O)[C@H](CN)C1	1.4